**Conformers (computed, gas phase, atoms numbered as in the SMILES, hydrogens last, from a machine-learned potential, ±0.4 kJ/mol)**

O=C1O[C@H](Cl)C[C@H]1F

| conformer | shape | ΔE (kJ/mol) |
| --- | --- | --- |
| 1 | differs in other angles | 0.00 |
| 2 | differs in other angles | 6.76 |

O=C1O[C@H](Cl)C[C@@H]1F

| conformer | shape | ΔE (kJ/mol) |
| --- | --- | --- |
| 1 | differs in other angles | 0.00 |
| 2 | differs in other angles | 2.53 |